Conformers (computed, isolated molecules, atoms numbered as in the SMILES, hydrogens last, from a machine-learned potential, ±0.4 kJ/mol)

NC/C=C/C=C\C=C\CN

conformer: shape | relative energy (kJ/mol)
1: H11-N1-C2-C3 66°; N1-C2-C3-C4 -124°; C3-C4-C5-C6 -180°; C5-C6-C7-C8 -180°; C7-C8-C9-N10 124° | 0.0
2: H11-N1-C2-C3 59°; N1-C2-C3-C4 0°; C3-C4-C5-C6 -180°; C5-C6-C7-C8 -180°; C7-C8-C9-N10 116° | 0.3
3: H11-N1-C2-C3 -64°; N1-C2-C3-C4 -117°; C3-C4-C5-C6 -180°; C5-C6-C7-C8 180°; C7-C8-C9-N10 116° | 0.3
4: H11-N1-C2-C3 -59°; N1-C2-C3-C4 0°; C3-C4-C5-C6 -179°; C5-C6-C7-C8 180°; C7-C8-C9-N10 7° | 0.5
5: H11-N1-C2-C3 -176°; N1-C2-C3-C4 -124°; C3-C4-C5-C6 -180°; C5-C6-C7-C8 -180°; C7-C8-C9-N10 7° | 0.6

NC\C=C/C=C/C=C/CN

1: H11-N1-C2-C3 177°; N1-C2-C3-C4 125°; C3-C4-C5-C6 180°; C5-C6-C7-C8 -180°; C7-C8-C9-N10 125° | 0.0
2: H11-N1-C2-C3 -176°; N1-C2-C3-C4 -125°; C3-C4-C5-C6 -180°; C5-C6-C7-C8 180°; C7-C8-C9-N10 116° | 0.2
3: H11-N1-C2-C3 -177°; N1-C2-C3-C4 -124°; C3-C4-C5-C6 -180°; C5-C6-C7-C8 179°; C7-C8-C9-N10 -7° | 1.1
4: H11-N1-C2-C3 -54°; N1-C2-C3-C4 112°; C3-C4-C5-C6 180°; C5-C6-C7-C8 -180°; C7-C8-C9-N10 122° | 6.7
5: H11-N1-C2-C3 60°; N1-C2-C3-C4 0°; C3-C4-C5-C6 179°; C5-C6-C7-C8 180°; C7-C8-C9-N10 6° | 13.4

NC\C=C/C=C/C=C\CN

1: H11-N1-C2-C3 66°; N1-C2-C3-C4 -125°; C3-C4-C5-C6 -179°; C5-C6-C7-C8 180°; C7-C8-C9-N10 -112° | 0.0
2: H11-N1-C2-C3 65°; N1-C2-C3-C4 -126°; C3-C4-C5-C6 -179°; C5-C6-C7-C8 -177°; C7-C8-C9-N10 -67° | 4.9
3: H11-N1-C2-C3 59°; N1-C2-C3-C4 127°; C3-C4-C5-C6 -180°; C5-C6-C7-C8 180°; C7-C8-C9-N10 124° | 5.8
4: H11-N1-C2-C3 -180°; N1-C2-C3-C4 -142°; C3-C4-C5-C6 178°; C5-C6-C7-C8 176°; C7-C8-C9-N10 67° | 10.9
5: H11-N1-C2-C3 65°; N1-C2-C3-C4 -126°; C3-C4-C5-C6 180°; C5-C6-C7-C8 -35°; C7-C8-C9-N10 -146° | 11.0